Deprotonation enthalpies of NCCC(C=O)C=O, calculated (isolated molecules, 298.15 K, from a machine-learned potential, ±0.02 eV)

| ion formed | atom | deprotonation enthalpy (eV) |
| --- | --- | --- |
| NCC[C-](C=O)C=O | C | 14.329 |